Calculated reaction enthalpies from bond strengths (isolated molecules, 298.15 K, bond dissociation enthalpies in kJ/mol, ±2 kJ/mol)

CN(C)C1CC(C(=O)O)CO1 + chloromethane (CCl) -> acetic acid (CC(=O)O) + CN(C)C1CC(Cl)CO1: ΔH -3 kJ/mol
  broken: C-C in CN(C)C1CC(C(=O)O)CO1 386, C-Cl in chloromethane (CCl) 350
  formed: C-C in acetic acid (CC(=O)O) 392, C-Cl in CN(C)C1CC(Cl)CO1 347

CN(C)c1cccc(CCC(N)=O)c1 + chloromethane (CCl) -> CNC(=O)CCc1cccc(N(C)C)c1 + hydrogen chloride (Cl): ΔH -12 kJ/mol
  broken: N-H in CN(C)c1cccc(CCC(N)=O)c1 470, C-Cl in chloromethane (CCl) 350
  formed: N-C in CNC(=O)CCc1cccc(N(C)C)c1 401, H-Cl in hydrogen chloride (Cl) 431